Heats of reaction (computed, isolated molecules, 298.15 K, ±3 kJ/mol):

reaction	ΔH (kJ/mol)	ΔG (kJ/mol)
CS(=O)CC=O + C (methane) → C=O (formaldehyde) + CCS(C)=O	32	28
NCc1ncncn1 + ClCl (chlorine) → NC(Cl)c1ncncn1 + Cl (hydrogen chloride)	-138	-133
CS(=O)(=O)c1ccncc1[N+](=O)[O-] + O[N+](=O)[O-] (nitric acid) → CS(=O)(=O)c1c([N+](=O)[O-])cncc1[N+](=O)[O-] + O (water)	-75	-68
CC(=O)CNCCN + ClCl (chlorine) → NCCNCC(=O)CCl + Cl (hydrogen chloride)	-101	-100